Enthalpies of isomers, computed (gas phase, 298.15 K):

**C16H26N2O2S (±1.3 kJ/mol)**

isomer: enthalpy above the lowest of these (kJ/mol)
O=C(N[C@@H]1CC[C@@H]2CCS[C@@H]2C1)N[C@]12CCC[C@@H]1COC2: 51
O=C(N[C@@H]1CC[C@@H]2CCS[C@H]2C1)N[C@@]12CCC[C@@H]1COC2: 18
O=C(N[C@@H]1CC[C@@H]2CCS[C@@H]2C1)N[C@]12CCC[C@H]1COC2: 1
O=C(N[C@@H]1CC[C@@H]2CCS[C@@H]2C1)N[C@@]12CCC[C@@H]1COC2: 0

**C10H10F2O (±2 kJ/mol)**

FC(F)C1(Oc2ccccc2)CC1: 8
FC(F)[C@@H](c1ccccc1)[C@H]1CO1: 0

**C7H13BO2 (±1.9 kJ/mol)**

CC/C=C(/B(O)O)C1CC1: 66
C=CCC[C@@H](C=C)B(O)O: 57
C=C(C)[C@@H]1CC[C@H]1B(O)O: 56
C/C(=C\B(O)O)C1CCC1: 51
C=C[C@@H]1CC[C@H](B(O)O)C1: 0

**C7H9F3O3S (±1 kJ/mol)**

C[S@@](=O)[C@H]1CC[C@@H](OC(F)(F)F)C1=O: 5
C[S@@](=O)[C@@H]1CC[C@@H](OC(F)(F)F)C1=O: 5
C[S@@](=O)[C@@H]1CC[C@H](OC(F)(F)F)C1=O: 2
C[S@@](=O)[C@H]1CC[C@H](OC(F)(F)F)C1=O: 0

**C9H17N7OS (±1.2 kJ/mol)**

CC[C@@H]1C[C@@H](/N=C\N(O)c2nnns2)N[C@@H]1CN: 18
CC[C@@H]1C[C@@H](/N=C/N(O)c2nnns2)N[C@H]1CN: 8
CC[C@@H]1C[C@@H](/N=C\N(O)c2nnns2)N[C@H]1CN: 4
CC[C@@H]1C[C@@H](/N=C/N(O)c2nnns2)N[C@@H]1CN: 0

**C7H13NS (±0.8 kJ/mol)**

C1CS[C@@H]2NCC[C@H]2C1: 6
C1CS[C@@H]2NCC[C@@H]2C1: 0

**C10H18N2O (±1 kJ/mol)**

O/N=C/[C@@H]1CCC[C@@H]2CCNC[C@@H]21: 14
O/N=C/[C@@H]1CCC[C@H]2CCNC[C@@H]21: 8
O/N=C/[C@@H]1CCC[C@H]2CCNC[C@H]21: 6
O/N=C/[C@@H]1CCC[C@@H]2CCNC[C@H]21: 0

**C5H6N8O4S2 (±1.2 kJ/mol)**

NS(=O)(=O)c1[nH]nc(/N=N\c2nnsn2)c1OCO: 37
NS(=O)(=O)c1[nH]nc(/N=N/c2nnsn2)c1OCO: 0